Tautomers (calculated, gas phase, 298.15 K, machine-learned potential, ±0.6 kcal/mol):

| tautomer A | tautomer B | ΔH (A to B) (kcal/mol) | ΔG (A to B) (kcal/mol) |
| --- | --- | --- | --- |
| N=C(Cc1cccs1)OC=CO | N=C(Cc1cccs1)OCC=O | -8.2 | -8.6 |
| C=C(O)N1CCC(C(C)(C)C)CC1 | CC(=O)N1CCC(C(C)(C)C)CC1 | -24.0 | -24.3 |
| C=C(O)OCCC(C)c1ccccc1 | CC(=O)OCCC(C)c1ccccc1 | -25.7 | -25.5 |
| C=C(C)C=CC(O)=CN(C)C | C=C(C)C=CC(=O)CN(C)C | -3.9 | -4.0 |
| N=C(O)C1CC(B(O)O)CC1B(O)O | NC(=O)C1CC(B(O)O)CC1B(O)O | -15.4 | -14.1 |
| NC(O)=C1CC(B(O)O)CC1B(O)O | NC(=O)C1CC(B(O)O)CC1B(O)O | -22.8 | -21.9 |
| N#CCC=C(N)S | N#CCCC(N)=S | -14.4 | -13.8 |
| N#CCCC(=N)S | N#CCCC(N)=S | -8.2 | -7.4 |